**Computed conformers (isolated molecules, atoms numbered as in the SMILES, hydrogens last, machine-learned potential, ±0.4 kJ/mol)**

C=C(N)CO/C=C/C(C)(C)C

| conformer | shape | relative energy (kJ/mol) |
| --- | --- | --- |
| 1 | C1-C2-N3-H14 -19°; C1-C2-C4-O5 132°; C2-C4-O5-C6 179°; C4-O5-C6-C7 0°; C6-C7-C8-C9 121° | 0.0 |
| 2 | C1-C2-N3-H14 153°; C1-C2-C4-O5 -143°; C2-C4-O5-C6 75°; C4-O5-C6-C7 -2°; C6-C7-C8-C9 1° | 0.5 |
| 3 | C1-C2-N3-H14 20°; C1-C2-C4-O5 -132°; C2-C4-O5-C6 69°; C4-O5-C6-C7 -158°; C6-C7-C8-C9 -1° | 3.4 |
| 4 | C1-C2-N3-H14 -20°; C1-C2-C4-O5 133°; C2-C4-O5-C6 -67°; C4-O5-C6-C7 -174°; C6-C7-C8-C9 121° | 3.7 |
| 5 | C1-C2-N3-H14 -19°; C1-C2-C4-O5 134°; C2-C4-O5-C6 170°; C4-O5-C6-C7 161°; C6-C7-C8-C9 124° | 7.4 |

C=C(N)CO/C=C\C(C)(C)C

| conformer | shape | relative energy (kJ/mol) |
| --- | --- | --- |
| 1 | C1-C2-N3-H14 -149°; C1-C2-C4-O5 134°; C2-C4-O5-C6 -68°; C4-O5-C6-C7 172°; C6-C7-C8-C9 -178° | 0.0 |
| 2 | C1-C2-N3-H14 19°; C1-C2-C4-O5 -134°; C2-C4-O5-C6 -174°; C4-O5-C6-C7 161°; C6-C7-C8-C9 103° | 6.9 |
| 3 | C1-C2-N3-H14 -19°; C1-C2-C4-O5 133°; C2-C4-O5-C6 171°; C4-O5-C6-C7 167°; C6-C7-C8-C9 131° | 7.8 |

CC[C@@H]1Cc2ncnnc2C1

| conformer | shape | relative energy (kJ/mol) |
| --- | --- | --- |
| 1 | C1-C2-C3-C4 -178° | 0.0 |
| 2 | C1-C2-C3-C4 -175° | 2.1 |
| 3 | C1-C2-C3-C4 59° | 3.0 |
| 4 | C1-C2-C3-C4 62° | 5.5 |